Bond dissociation enthalpy by substituent (computed, gas phase, 298.15 K, ±0.02 eV)

substituent,molecule,product,bond dissociation enthalpy (eV)
methoxycarbonyl,COC(=O)CNC(=O)CC(=O)OC,COC(=O)C[NH] + COC(=O)C[C]=O,4.312
ethynyl,C#CCNC(=O)CC(=O)OC,C#CC[NH] + COC(=O)C[C]=O,4.324
mercapto,COC(=O)CC(=O)NCS,COC(=O)C[C]=O + [NH]CS,4.336
cyano,COC(=O)CC(=O)NCC#N,COC(=O)C[C]=O + N#CC[NH],4.340
dimethylamino,COC(=O)CC(=O)NCN(C)C,COC(=O)C[C]=O + CN(C)C[NH],4.366
methoxymethyl,COCCNC(=O)CC(=O)OC,COCC[NH] + COC(=O)C[C]=O,4.368
trifluoromethyl,COC(=O)CC(=O)NCC(F)(F)F,COC(=O)C[C]=O + [NH]CC(F)(F)F,4.369
fluoromethyl,COC(=O)CC(=O)NCCF,COC(=O)C[C]=O + [NH]CCF,4.375